## Acidities of CC(O)CC(=O)CN(C)C (computed, gas phase, 298.15 K, ±2 kJ/mol)

{"ion_formed": "CC(O)CC(=O)[CH-]N(C)C", "atom": "C", "deprotonation_enthalpy_kj_per_mol": 1479.7}
{"ion_formed": "CC(O)[CH-]C(=O)CN(C)C", "atom": "C", "deprotonation_enthalpy_kj_per_mol": 1485.5}
{"ion_formed": "CC([O-])CC(=O)CN(C)C", "atom": "O", "deprotonation_enthalpy_kj_per_mol": 1524.6}